Computed reaction enthalpies from bond strengths (isolated molecules, 298.15 K, bond dissociation enthalpies in kJ/mol, ±1.8 kJ/mol)

O=C(O)CC=NO + chloromethane (CCl) -> CC(C=NO)C(=O)O + hydrogen chloride (Cl); broken C-H in O=C(O)CC=NO 352.7, C-Cl in chloromethane (CCl) 349.7; formed C-C in CC(C=NO)C(=O)O 303.3, H-Cl in hydrogen chloride (Cl) 431.1; ΔH 702.4 - 734.4 = -32.0 kJ/mol

OC=NO + chloromethane (CCl) -> methanol (CO) + ON=CCl; broken O-C in OC=NO 466.2, C-Cl in chloromethane (CCl) 349.7; formed O-C in methanol (CO) 384.1, C-Cl in ON=CCl 375.8; ΔH 815.9 - 759.9 = 56.0 kJ/mol

OCCC=NO + hydrogen sulfide (S) -> OCCC=NS + water (O); broken N-O in OCCC=NO 258.8, S-H in hydrogen sulfide (S) 380.5; formed N-S in OCCC=NS 239.2, O-H in water (O) 496.4; ΔH 639.3 - 735.6 = -96.3 kJ/mol